Isomers, computed (gas phase, 298.15 K, ±0.011 eV)

C7H10O2S:

isomer: ΔH relative to the lowest isomer listed (eV)
CC(=O)C/C=C/C(=O)CS: 0.000
CC(=O)C/C=C\C(=O)CS: 0.001

C12H15N7O:

CN(c1nnn[nH]1)[C@H]1C[C@@H]1NC(=O)Nc1ccccc1: 0.000
CN(c1nnn[nH]1)[C@H]1C[C@H]1NC(=O)Nc1ccccc1: 0.185